**Bond dissociation enthalpy by substituent (computed, isolated molecules, 298.15 K, ±0.5 kcal/mol)**

substituent,molecule,product,bond dissociation enthalpy (kcal/mol)
ethyl,CCc1cc(N)no1,CCc1[c]c(N)no1 + [H],121.0
dimethylamino,CN(C)c1cc(N)no1,CN(C)c1[c]c(N)no1 + [H],121.1
ethynyl,C#Cc1cc(N)no1,C#Cc1[c]c(N)no1 + [H],121.7
acetyl,CC(=O)c1cc(N)no1,CC(=O)c1[c]c(N)no1 + [H],122.2
formyl,Nc1cc(C=O)on1,Nc1[c]c(C=O)on1 + [H],122.2